**Conformers (computed, isolated molecules, atoms numbered as in the SMILES, hydrogens last, machine-learned potential, ±0.1 kcal/mol)**

O=C(Nc1c[nH]nn1)[C@H]1CC[C@H](F)C[C@@H]1B(O)O

| conformer | shape | relative energy (kcal/mol) |
| --- | --- | --- |
| 1 | O1-C2-N3-C4 -4°; C2-N3-C4-C5 7°; O1-C2-C9-C10 -33°; C14-C15-B16-O17 92°; C15-B16-O17-H31 5°; C2 on C9 equatorial; F13 on C12 equatorial; B16 on C15 equatorial; hydrogen bond N3-H···O18 2.24 Å | 0.00 |
| 2 | O1-C2-N3-C4 -6°; C2-N3-C4-C5 9°; O1-C2-C9-C10 -29°; C14-C15-B16-O17 -87°; C15-B16-O17-H31 177°; C2 on C9 equatorial; F13 on C12 equatorial; B16 on C15 equatorial; hydrogen bond N3-H···O17 2.19 Å | 2.30 |
| 3 | O1-C2-N3-C4 -3°; C2-N3-C4-C5 0°; O1-C2-C9-C10 -47°; C14-C15-B16-O17 -39°; C15-B16-O17-H31 6°; C2 on C9 equatorial; F13 on C12 equatorial; B16 on C15 equatorial | 2.86 |
| 4 | O1-C2-N3-C4 -6°; C2-N3-C4-C5 8°; O1-C2-C9-C10 107°; C14-C15-B16-O17 -15°; C15-B16-O17-H31 -179°; C2 on C9 equatorial; F13 on C12 equatorial; B16 on C15 equatorial | 2.97 |
| 5 | O1-C2-N3-C4 0°; C2-N3-C4-C5 0°; O1-C2-C9-C10 -152°; C14-C15-B16-O17 -72°; C15-B16-O17-H31 179°; C2 on C9 equatorial; F13 on C12 equatorial; B16 on C15 equatorial | 2.98 |

O=C(Nc1c[nH]nn1)[C@H]1CC[C@@H](F)C[C@H]1B(O)O

| conformer | shape | relative energy (kcal/mol) |
| --- | --- | --- |
| 1 | O1-C2-N3-C4 -3°; C2-N3-C4-C5 3°; O1-C2-C9-C10 -21°; C14-C15-B16-O17 -10°; C15-B16-O17-H31 4°; C2 on C9 axial; F13 on C12 equatorial; B16 on C15 equatorial; hydrogen bond N3-H···O18 2.13 Å | 0.00 |
| 2 | O1-C2-N3-C4 0°; C2-N3-C4-C5 1°; O1-C2-C9-C10 -144°; C14-C15-B16-O17 173°; C15-B16-O17-H31 180°; C2 on C9 axial; F13 on C12 equatorial; B16 on C15 equatorial | 2.06 |
| 3 | O1-C2-N3-C4 6°; C2-N3-C4-C5 -6°; O1-C2-C9-C10 -175°; C14-C15-B16-O17 -54°; C15-B16-O17-H31 179°; C2 on C9 equatorial; F13 on C12 axial; B16 on C15 axial | 3.09 |
| 4 | O1-C2-N3-C4 -4°; C2-N3-C4-C5 8°; O1-C2-C9-C10 -65°; C14-C15-B16-O17 156°; C15-B16-O17-H31 179°; C2 on C9 axial; F13 on C12 equatorial; B16 on C15 equatorial | 4.07 |